Calculated geometry (isolated molecules, Å, at the energy minimum)

CCC[C@@H](CCCO)c1ccccc1, C13H20O

34
CCC[C@@H](CCCO)c1ccccc1 C13H20O
C 2.13 -0.32 1.84
C -0.40 0.20 -2.56
C -0.45 2.02 0.64
H -0.40 -1.53 -1.29
H 0.30 0.98 -2.89
H 1.34 0.14 2.44
H -1.44 -1.21 0.80
H -1.53 3.68 1.46
C 0.75 -0.00 -0.29
H 3.72 -1.77 2.13
H 1.15 -1.18 -2.04
H 2.80 0.49 1.53
H -1.30 0.17 -4.52
H 3.33 -0.84 3.58
H 0.36 2.63 0.26
H -1.23 0.72 -2.08
H -0.11 -1.09 -4.26
H -3.32 -0.17 1.99
H -3.38 2.29 2.32
C -0.91 -0.54 -3.78
H -2.64 -1.05 -3.06
C -0.40 0.64 0.44
C 2.90 -1.32 2.70
H 1.44 0.80 -0.59
O -1.90 -1.50 -3.46
H 2.32 -1.43 0.02
C 0.28 -0.72 -1.56
C -1.45 -0.14 0.94
H 2.25 -2.12 3.03
C -2.55 1.83 1.80
C 1.53 -0.97 0.61
C -1.51 2.61 1.31
C -2.52 0.45 1.61
H 0.86 -1.78 0.92

Rotational constants (GHz): 0.675, 0.475, 0.328

CC(C)(C)CC#CCCc1ccccc1, C15H20

35
CC(C)(C)CC#CCCc1ccccc1 C15H20
C -1.98 0.41 0.14
C 0.59 0.40 2.27
H -0.96 -0.69 -3.72
H 2.53 -0.51 2.17
C 1.94 2.82 2.08
H -0.67 -3.19 -3.47
C 1.10 -1.45 -1.06
H -1.99 2.45 2.88
H -3.36 1.71 1.03
C -0.06 -1.69 -2.02
H 0.97 -0.52 -0.51
H 1.17 -2.27 -0.33
C -1.38 -1.79 -1.24
C 1.98 0.42 2.17
H 0.20 -3.84 -2.07
H -1.99 0.69 2.85
H 1.08 -2.98 -3.33
C 0.15 -3.01 -2.77
H 3.74 1.64 2.00
H -0.29 0.41 -2.51
C -1.64 1.58 2.32
H -2.19 -2.01 -1.94
C 2.66 1.63 2.07
H -1.93 2.49 0.39
H 0.06 -0.54 2.33
C -1.72 -0.59 -0.47
H -1.32 -2.65 -0.56
C 0.56 2.80 2.17
C -0.14 1.59 2.27
C -0.14 -0.54 -3.02
H 0.79 -0.48 -3.60
H 2.46 3.76 2.01
C -2.28 1.61 0.92
H 0.00 3.73 2.18
H 2.04 -1.40 -1.60

Rotational constants (GHz): 0.900, 0.351, 0.288

O=C(Nc1cc(/C=N\O)ccn1)c1ccccc1, C13H11N3O2

29
O=C(Nc1cc(/C=N\O)ccn1)c1ccccc1 C13H11N3O2
C -1.04 2.55 2.72
C 0.72 -3.29 -3.68
O 0.57 -1.74 0.21
H 1.17 -0.34 -5.29
C 0.94 -2.40 -4.73
N -0.94 2.18 0.35
O -0.84 2.44 5.52
H -1.66 3.91 1.19
C 0.34 -1.00 -0.73
H 0.69 -4.35 -3.87
C 0.98 -1.03 -4.48
C -0.49 1.29 2.96
C 0.78 -0.55 -3.19
H 0.20 -0.31 4.27
H 0.85 0.51 -3.01
N -0.33 1.15 5.47
C 0.55 -1.44 -2.14
H -0.40 0.78 -1.42
H 0.37 -3.48 -1.56
H 1.08 -2.77 -5.73
C -0.20 0.70 4.28
H -1.30 3.21 3.53
C 0.53 -2.81 -2.39
N -0.13 0.28 -0.59
H 0.25 -0.50 1.99
C -0.17 0.48 1.86
H -0.87 2.61 6.47
C -0.42 0.98 0.59
C -1.24 2.94 1.41

Rotational constants (GHz): 1.419, 0.162, 0.147

CC[C@@](C/C=C/N)([C@H](C)[C@@H]1CCOC1)[C@@]1(S)[C@H](F)O[C@@H]1CNCN, C17H32FN3O2S

56
CC[C@@](C/C=C/N)([C@H](C)[C@@H]1CCOC1)[C@@]1(S)[C@H](F)O[C@@H]1CNCN C17H32FN3O2S
H 1.08 4.32 1.86
H 0.01 -0.99 -2.89
O -0.26 2.00 -1.44
N 0.54 3.67 2.40
H -0.94 -2.38 3.14
H 3.25 -2.60 0.73
H -1.26 -0.65 3.23
H 0.76 -3.30 2.33
H 0.93 1.33 -3.40
N 3.67 1.30 -3.89
H -4.18 0.87 -0.46
C 1.49 -0.65 2.19
S -0.79 -1.52 -1.95
H -2.49 -1.75 2.63
H -2.31 1.75 -1.38
C 2.61 0.30 -3.94
C -1.61 -0.30 0.37
C -1.89 0.99 1.21
H -3.50 -1.09 1.00
C 2.69 -2.59 1.67
C 1.22 -2.86 1.44
C -3.00 -0.91 0.05
H 1.12 3.12 3.02
H -4.92 -0.66 -0.88
C -0.78 1.68 1.94
H -1.15 -2.34 0.69
O 2.77 -1.27 2.24
H 3.16 -3.29 2.36
C -0.87 -1.41 1.21
H 1.63 0.39 1.91
H 1.00 -1.19 0.18
C -0.87 0.01 -0.97
H -2.85 -1.89 -0.40
N 1.42 0.49 -3.12
H 1.04 -3.53 0.60
C -1.41 1.26 -1.72
H -2.38 1.73 0.58
C 0.44 0.85 -0.88
C -3.97 -0.13 -0.84
F -1.55 1.09 -3.08
C -1.42 -1.54 2.63
H 0.73 1.07 0.14
C 1.68 0.54 -1.69
H 1.03 -0.69 3.19
H 2.08 -0.43 -1.38
H -3.60 -0.05 -1.86
H 2.28 0.22 -4.97
H 2.43 1.30 -1.42
H 3.32 2.21 -4.14
C 0.67 -1.45 1.18
H -0.31 1.16 2.77
H 3.05 -0.66 -3.65
H -0.84 3.47 0.85
C -0.39 2.93 1.67
H -2.65 0.70 1.94
H 4.08 1.37 -2.97

Rotational constants (GHz): 0.231, 0.195, 0.169

COC(=O)CC(=O)NCOC(C)=O, C7H11NO5

24
COC(=O)CC(=O)NCOC(C)=O C7H11NO5
H 0.27 -2.17 -1.97
H 1.54 -3.49 2.16
O 2.59 -1.00 0.61
O -2.10 2.94 -0.26
H 2.89 -4.02 1.17
C 2.12 -2.11 0.65
O -0.12 2.05 0.26
C -1.28 1.91 -0.03
O -1.91 -1.45 -1.32
C 0.86 -1.61 -1.26
H -2.28 4.94 -0.35
H -2.24 0.28 0.87
H 3.15 -2.75 2.39
H -2.95 0.73 -0.67
C -1.50 4.23 -0.12
H -0.67 4.34 -0.81
H 1.78 -1.22 -1.69
O 1.21 -2.56 -0.24
C -2.01 0.60 -0.15
H -1.14 4.37 0.90
N 0.08 -0.53 -0.75
C 2.45 -3.16 1.67
C -1.27 -0.56 -0.81
H 0.54 0.24 -0.27

Rotational constants (GHz): 1.444, 0.379, 0.323

C(=C/[C@H]1CCCNCN1)/[C@@H]1C[C@@H]2CCCCCC[C@H]2CN1, C18H33N3

54
C(=C/[C@H]1CCCNCN1)/[C@@H]1C[C@@H]2CCCCCC[C@H]2CN1 C18H33N3
H -0.22 2.02 5.85
H -1.75 -2.27 -4.13
H -1.80 -1.20 1.73
H -1.25 0.36 1.12
H -0.04 0.67 -2.74
H 2.19 -1.60 0.94
C -2.39 -1.58 -3.57
N -1.63 -0.63 -2.76
C 2.55 1.62 3.74
C -2.62 -0.28 -5.63
C -0.24 -0.03 -4.74
H 2.55 -0.54 3.61
C 0.27 2.16 4.89
H 0.18 -0.35 4.60
N -3.28 -0.94 -4.52
H -1.61 1.80 3.94
H 0.66 0.54 -4.95
H -1.56 -0.95 -1.80
C 0.76 -0.70 -0.39
N -0.48 -1.29 0.13
C -0.44 -0.03 3.76
H -3.38 0.25 -6.20
H -0.28 1.92 2.83
H 3.59 1.78 4.03
H -1.42 -0.49 3.92
C 1.71 1.67 5.02
H -0.12 -0.99 -5.26
C -0.57 1.51 3.79
H 0.45 -1.63 2.67
C 2.52 0.31 2.93
H 0.49 0.32 -0.70
C 1.22 -1.48 -1.59
C 0.14 -0.60 2.46
H 2.21 2.32 5.74
H 1.07 1.14 1.59
H 1.14 -1.95 -3.62
H 1.73 0.68 5.48
C -1.47 0.68 -5.30
C 0.76 -1.30 -2.83
H -2.22 -1.06 -6.29
H 0.29 3.24 4.71
H 2.72 -0.07 0.24
H -3.82 -0.26 -4.01
C -0.92 -0.66 1.37
C 1.86 -0.59 0.67
H -0.32 -2.28 0.30
H 3.46 0.27 2.36
C 1.38 0.14 1.92
H -3.00 -2.17 -2.89
H -1.82 1.45 -4.61
H 2.29 2.46 3.09
C -0.28 -0.28 -3.23
H -1.19 1.18 -6.23
H 1.94 -2.26 -1.40

Rotational constants (GHz): 0.722, 0.117, 0.111